**Torsional energies (calculated, gas phase, the rest relaxed at each angle, atoms numbered as in the SMILES, hydrogens last, machine-learned potential, ±0.1 kcal/mol)**

**C[C@@H](N)[SiH3]**

{"c1_c2_n3_h9_angle_degrees": -165, "energy_kcal_per_mol": 0.7}
{"c1_c2_n3_h9_angle_degrees": -150, "energy_kcal_per_mol": 1.3}
{"c1_c2_n3_h9_angle_degrees": -135, "energy_kcal_per_mol": 2.0}
{"c1_c2_n3_h9_angle_degrees": -120, "energy_kcal_per_mol": 2.4}
{"c1_c2_n3_h9_angle_degrees": -105, "energy_kcal_per_mol": 2.2}
{"c1_c2_n3_h9_angle_degrees": -90, "energy_kcal_per_mol": 1.4}
{"c1_c2_n3_h9_angle_degrees": -75, "energy_kcal_per_mol": 0.5}
{"c1_c2_n3_h9_angle_degrees": -60, "energy_kcal_per_mol": 0.0}
{"c1_c2_n3_h9_angle_degrees": -45, "energy_kcal_per_mol": 0.2}
{"c1_c2_n3_h9_angle_degrees": -30, "energy_kcal_per_mol": 0.9}
{"c1_c2_n3_h9_angle_degrees": -15, "energy_kcal_per_mol": 1.8}
{"c1_c2_n3_h9_angle_degrees": 0, "energy_kcal_per_mol": 2.2}
{"c1_c2_n3_h9_angle_degrees": 15, "energy_kcal_per_mol": 1.9}
{"c1_c2_n3_h9_angle_degrees": 30, "energy_kcal_per_mol": 1.1}
{"c1_c2_n3_h9_angle_degrees": 45, "energy_kcal_per_mol": 0.3}
{"c1_c2_n3_h9_angle_degrees": 60, "energy_kcal_per_mol": 0.0}
{"c1_c2_n3_h9_angle_degrees": 75, "energy_kcal_per_mol": 0.4}
{"c1_c2_n3_h9_angle_degrees": 90, "energy_kcal_per_mol": 1.3}
{"c1_c2_n3_h9_angle_degrees": 105, "energy_kcal_per_mol": 2.1}
{"c1_c2_n3_h9_angle_degrees": 120, "energy_kcal_per_mol": 2.5}
{"c1_c2_n3_h9_angle_degrees": 135, "energy_kcal_per_mol": 2.2}
{"c1_c2_n3_h9_angle_degrees": 150, "energy_kcal_per_mol": 1.5}
{"c1_c2_n3_h9_angle_degrees": 165, "energy_kcal_per_mol": 0.8}
{"c1_c2_n3_h9_angle_degrees": 180, "energy_kcal_per_mol": 0.5}

**CCC(C)C**

{"c1_c2_c3_c4_angle_degrees": -165, "energy_kcal_per_mol": 0.1}
{"c1_c2_c3_c4_angle_degrees": -150, "energy_kcal_per_mol": 1.0}
{"c1_c2_c3_c4_angle_degrees": -135, "energy_kcal_per_mol": 2.2}
{"c1_c2_c3_c4_angle_degrees": -120, "energy_kcal_per_mol": 2.9}
{"c1_c2_c3_c4_angle_degrees": -105, "energy_kcal_per_mol": 2.5}
{"c1_c2_c3_c4_angle_degrees": -90, "energy_kcal_per_mol": 1.3}
{"c1_c2_c3_c4_angle_degrees": -75, "energy_kcal_per_mol": 0.3}
{"c1_c2_c3_c4_angle_degrees": -60, "energy_kcal_per_mol": 0.0}
{"c1_c2_c3_c4_angle_degrees": -45, "energy_kcal_per_mol": 0.6}
{"c1_c2_c3_c4_angle_degrees": -30, "energy_kcal_per_mol": 2.2}
{"c1_c2_c3_c4_angle_degrees": -15, "energy_kcal_per_mol": 4.0}
{"c1_c2_c3_c4_angle_degrees": 0, "energy_kcal_per_mol": 5.1}
{"c1_c2_c3_c4_angle_degrees": 15, "energy_kcal_per_mol": 4.0}
{"c1_c2_c3_c4_angle_degrees": 30, "energy_kcal_per_mol": 2.2}
{"c1_c2_c3_c4_angle_degrees": 45, "energy_kcal_per_mol": 0.6}
{"c1_c2_c3_c4_angle_degrees": 60, "energy_kcal_per_mol": 0.0}
{"c1_c2_c3_c4_angle_degrees": 75, "energy_kcal_per_mol": 0.3}
{"c1_c2_c3_c4_angle_degrees": 90, "energy_kcal_per_mol": 1.3}
{"c1_c2_c3_c4_angle_degrees": 105, "energy_kcal_per_mol": 2.5}
{"c1_c2_c3_c4_angle_degrees": 120, "energy_kcal_per_mol": 2.9}
{"c1_c2_c3_c4_angle_degrees": 135, "energy_kcal_per_mol": 2.2}
{"c1_c2_c3_c4_angle_degrees": 150, "energy_kcal_per_mol": 1.0}
{"c1_c2_c3_c4_angle_degrees": 165, "energy_kcal_per_mol": 0.1}
{"c1_c2_c3_c4_angle_degrees": 180, "energy_kcal_per_mol": 0.0}

**CO/C=C/CF**

{"c1_o2_c3_c4_angle_degrees": -165, "energy_kcal_per_mol": 1.9}
{"c1_o2_c3_c4_angle_degrees": -150, "energy_kcal_per_mol": 2.1}
{"c1_o2_c3_c4_angle_degrees": -135, "energy_kcal_per_mol": 2.6}
{"c1_o2_c3_c4_angle_degrees": -120, "energy_kcal_per_mol": 3.4}
{"c1_o2_c3_c4_angle_degrees": -105, "energy_kcal_per_mol": 4.4}
{"c1_o2_c3_c4_angle_degrees": -90, "energy_kcal_per_mol": 5.3}
{"c1_o2_c3_c4_angle_degrees": -75, "energy_kcal_per_mol": 5.7}
{"c1_o2_c3_c4_angle_degrees": -60, "energy_kcal_per_mol": 5.3}
{"c1_o2_c3_c4_angle_degrees": -45, "energy_kcal_per_mol": 3.8}
{"c1_o2_c3_c4_angle_degrees": -30, "energy_kcal_per_mol": 2.0}
{"c1_o2_c3_c4_angle_degrees": -15, "energy_kcal_per_mol": 0.5}
{"c1_o2_c3_c4_angle_degrees": 0, "energy_kcal_per_mol": 0.0}
{"c1_o2_c3_c4_angle_degrees": 15, "energy_kcal_per_mol": 0.5}
{"c1_o2_c3_c4_angle_degrees": 30, "energy_kcal_per_mol": 2.0}
{"c1_o2_c3_c4_angle_degrees": 45, "energy_kcal_per_mol": 3.8}
{"c1_o2_c3_c4_angle_degrees": 60, "energy_kcal_per_mol": 5.3}
{"c1_o2_c3_c4_angle_degrees": 75, "energy_kcal_per_mol": 5.7}
{"c1_o2_c3_c4_angle_degrees": 90, "energy_kcal_per_mol": 5.3}
{"c1_o2_c3_c4_angle_degrees": 105, "energy_kcal_per_mol": 4.4}
{"c1_o2_c3_c4_angle_degrees": 120, "energy_kcal_per_mol": 3.4}
{"c1_o2_c3_c4_angle_degrees": 135, "energy_kcal_per_mol": 2.6}
{"c1_o2_c3_c4_angle_degrees": 150, "energy_kcal_per_mol": 2.1}
{"c1_o2_c3_c4_angle_degrees": 165, "energy_kcal_per_mol": 1.9}
{"c1_o2_c3_c4_angle_degrees": 180, "energy_kcal_per_mol": 1.8}

**CNC(=O)NCl**

{"c1_n2_c3_o4_angle_degrees": -165, "energy_kcal_per_mol": 3.9}
{"c1_n2_c3_o4_angle_degrees": -150, "energy_kcal_per_mol": 4.0}
{"c1_n2_c3_o4_angle_degrees": -135, "energy_kcal_per_mol": 4.9}
{"c1_n2_c3_o4_angle_degrees": -120, "energy_kcal_per_mol": 6.4}
{"c1_n2_c3_o4_angle_degrees": -105, "energy_kcal_per_mol": 8.7}
{"c1_n2_c3_o4_angle_degrees": -90, "energy_kcal_per_mol": 11.5}
{"c1_n2_c3_o4_angle_degrees": -75, "energy_kcal_per_mol": 9.9}
{"c1_n2_c3_o4_angle_degrees": -60, "energy_kcal_per_mol": 6.6}
{"c1_n2_c3_o4_angle_degrees": -45, "energy_kcal_per_mol": 3.6}
{"c1_n2_c3_o4_angle_degrees": -30, "energy_kcal_per_mol": 1.5}
{"c1_n2_c3_o4_angle_degrees": -15, "energy_kcal_per_mol": 0.5}
{"c1_n2_c3_o4_angle_degrees": 0, "energy_kcal_per_mol": 0.0}
{"c1_n2_c3_o4_angle_degrees": 15, "energy_kcal_per_mol": 0.5}
{"c1_n2_c3_o4_angle_degrees": 30, "energy_kcal_per_mol": 1.5}
{"c1_n2_c3_o4_angle_degrees": 45, "energy_kcal_per_mol": 3.6}
{"c1_n2_c3_o4_angle_degrees": 60, "energy_kcal_per_mol": 6.6}
{"c1_n2_c3_o4_angle_degrees": 75, "energy_kcal_per_mol": 9.9}
{"c1_n2_c3_o4_angle_degrees": 90, "energy_kcal_per_mol": 11.5}
{"c1_n2_c3_o4_angle_degrees": 105, "energy_kcal_per_mol": 8.7}
{"c1_n2_c3_o4_angle_degrees": 120, "energy_kcal_per_mol": 6.4}
{"c1_n2_c3_o4_angle_degrees": 135, "energy_kcal_per_mol": 4.9}
{"c1_n2_c3_o4_angle_degrees": 150, "energy_kcal_per_mol": 4.0}
{"c1_n2_c3_o4_angle_degrees": 165, "energy_kcal_per_mol": 3.9}
{"c1_n2_c3_o4_angle_degrees": 180, "energy_kcal_per_mol": 4.4}

**CP(C)[C@@H](F)Cl**

{"c1_p2_c4_f5_angle_degrees": -165, "energy_kcal_per_mol": 0.5}
{"c1_p2_c4_f5_angle_degrees": -150, "energy_kcal_per_mol": 1.6}
{"c1_p2_c4_f5_angle_degrees": -135, "energy_kcal_per_mol": 3.3}
{"c1_p2_c4_f5_angle_degrees": -120, "energy_kcal_per_mol": 4.5}
{"c1_p2_c4_f5_angle_degrees": -105, "energy_kcal_per_mol": 4.4}
{"c1_p2_c4_f5_angle_degrees": -90, "energy_kcal_per_mol": 3.1}
{"c1_p2_c4_f5_angle_degrees": -75, "energy_kcal_per_mol": 1.4}
{"c1_p2_c4_f5_angle_degrees": -60, "energy_kcal_per_mol": 0.1}
{"c1_p2_c4_f5_angle_degrees": -45, "energy_kcal_per_mol": 0.0}
{"c1_p2_c4_f5_angle_degrees": -30, "energy_kcal_per_mol": 1.1}
{"c1_p2_c4_f5_angle_degrees": -15, "energy_kcal_per_mol": 2.8}
{"c1_p2_c4_f5_angle_degrees": 0, "energy_kcal_per_mol": 4.2}
{"c1_p2_c4_f5_angle_degrees": 15, "energy_kcal_per_mol": 4.5}
{"c1_p2_c4_f5_angle_degrees": 30, "energy_kcal_per_mol": 3.5}
{"c1_p2_c4_f5_angle_degrees": 45, "energy_kcal_per_mol": 1.9}
{"c1_p2_c4_f5_angle_degrees": 60, "energy_kcal_per_mol": 0.7}
{"c1_p2_c4_f5_angle_degrees": 75, "energy_kcal_per_mol": 0.6}
{"c1_p2_c4_f5_angle_degrees": 90, "energy_kcal_per_mol": 1.5}
{"c1_p2_c4_f5_angle_degrees": 105, "energy_kcal_per_mol": 3.1}
{"c1_p2_c4_f5_angle_degrees": 120, "energy_kcal_per_mol": 4.0}
{"c1_p2_c4_f5_angle_degrees": 135, "energy_kcal_per_mol": 3.7}
{"c1_p2_c4_f5_angle_degrees": 150, "energy_kcal_per_mol": 2.5}
{"c1_p2_c4_f5_angle_degrees": 165, "energy_kcal_per_mol": 1.2}
{"c1_p2_c4_f5_angle_degrees": 180, "energy_kcal_per_mol": 0.4}

**CC(=O)/C=C(/O)F**

{"c1_c2_c4_c5_angle_degrees": -165, "energy_kcal_per_mol": 1.1}
{"c1_c2_c4_c5_angle_degrees": -150, "energy_kcal_per_mol": 1.8}
{"c1_c2_c4_c5_angle_degrees": -135, "energy_kcal_per_mol": 3.0}
{"c1_c2_c4_c5_angle_degrees": -120, "energy_kcal_per_mol": 4.6}
{"c1_c2_c4_c5_angle_degrees": -105, "energy_kcal_per_mol": 6.2}
{"c1_c2_c4_c5_angle_degrees": -90, "energy_kcal_per_mol": 6.8}
{"c1_c2_c4_c5_angle_degrees": -75, "energy_kcal_per_mol": 5.5}
{"c1_c2_c4_c5_angle_degrees": -60, "energy_kcal_per_mol": 3.9}
{"c1_c2_c4_c5_angle_degrees": -45, "energy_kcal_per_mol": 2.5}
{"c1_c2_c4_c5_angle_degrees": -30, "energy_kcal_per_mol": 1.1}
{"c1_c2_c4_c5_angle_degrees": -15, "energy_kcal_per_mol": 0.3}
{"c1_c2_c4_c5_angle_degrees": 0, "energy_kcal_per_mol": 0.0}
{"c1_c2_c4_c5_angle_degrees": 15, "energy_kcal_per_mol": 0.3}
{"c1_c2_c4_c5_angle_degrees": 30, "energy_kcal_per_mol": 1.1}
{"c1_c2_c4_c5_angle_degrees": 45, "energy_kcal_per_mol": 2.5}
{"c1_c2_c4_c5_angle_degrees": 60, "energy_kcal_per_mol": 3.9}
{"c1_c2_c4_c5_angle_degrees": 75, "energy_kcal_per_mol": 5.5}
{"c1_c2_c4_c5_angle_degrees": 90, "energy_kcal_per_mol": 6.8}
{"c1_c2_c4_c5_angle_degrees": 105, "energy_kcal_per_mol": 6.2}
{"c1_c2_c4_c5_angle_degrees": 120, "energy_kcal_per_mol": 4.6}
{"c1_c2_c4_c5_angle_degrees": 135, "energy_kcal_per_mol": 3.0}
{"c1_c2_c4_c5_angle_degrees": 150, "energy_kcal_per_mol": 1.8}
{"c1_c2_c4_c5_angle_degrees": 165, "energy_kcal_per_mol": 1.1}
{"c1_c2_c4_c5_angle_degrees": 180, "energy_kcal_per_mol": 0.9}